## Conformers, calculated (gas phase, atoms numbered as in the SMILES, hydrogens last, machine-learned potential, ±0.4 kJ/mol)

### CC(C)C/C=C\c1cccc(C(=O)O)c1

{"conformer": "1", "shape": "C1-C2-C4-C5 64°; C2-C4-C5-C6 103°; C5-C6-C7-C8 146°; C10-C11-C12-O13 -179°; C11-C12-O14-H30 -180°", "relative_energy_kj_per_mol": 0.00}
{"conformer": "2", "shape": "C1-C2-C4-C5 173°; C2-C4-C5-C6 136°; C5-C6-C7-C8 -143°; C10-C11-C12-O13 0°; C11-C12-O14-H30 180°", "relative_energy_kj_per_mol": 0.85}
{"conformer": "3", "shape": "C1-C2-C4-C5 173°; C2-C4-C5-C6 138°; C5-C6-C7-C8 38°; C10-C11-C12-O13 -2°; C11-C12-O14-H30 180°", "relative_energy_kj_per_mol": 1.50}
{"conformer": "4", "shape": "C1-C2-C4-C5 173°; C2-C4-C5-C6 127°; C5-C6-C7-C8 44°; C10-C11-C12-O13 -1°; C11-C12-O14-H30 -180°", "relative_energy_kj_per_mol": 1.60}
{"conformer": "5", "shape": "C1-C2-C4-C5 -176°; C2-C4-C5-C6 106°; C5-C6-C7-C8 -39°; C10-C11-C12-O13 -179°; C11-C12-O14-H30 180°", "relative_energy_kj_per_mol": 2.48}

### N/C=C\CBr

{"conformer": "1", "shape": "H6-N1-C2-C3 -30°; C2-C3-C4-Br5 74°", "relative_energy_kj_per_mol": 0.00}
{"conformer": "2", "shape": "H6-N1-C2-C3 154°; C2-C3-C4-Br5 77°", "relative_energy_kj_per_mol": 4.92}

### C=CO[C@@H](/C=C/C#N)c1ccc(F)cc1

{"conformer": "1", "shape": "C1-C2-O3-C4 3°; C2-O3-C4-C5 165°; O3-C4-C5-C6 1°; O3-C4-C9-C10 -38°", "relative_energy_kj_per_mol": 0.00}
{"conformer": "2", "shape": "C1-C2-O3-C4 4°; C2-O3-C4-C5 161°; O3-C4-C5-C6 131°; O3-C4-C9-C10 148°", "relative_energy_kj_per_mol": 1.79}
{"conformer": "3", "shape": "C1-C2-O3-C4 -7°; C2-O3-C4-C5 82°; O3-C4-C5-C6 6°; O3-C4-C9-C10 115°", "relative_energy_kj_per_mol": 3.71}
{"conformer": "4", "shape": "C1-C2-O3-C4 3°; C2-O3-C4-C5 165°; O3-C4-C5-C6 -125°; O3-C4-C9-C10 -32°", "relative_energy_kj_per_mol": 4.08}
{"conformer": "5", "shape": "C1-C2-O3-C4 -175°; C2-O3-C4-C5 172°; O3-C4-C5-C6 1°; O3-C4-C9-C10 -46°", "relative_energy_kj_per_mol": 5.35}